# Enthalpies of homolysis of O=C1CC(S)CN1O, calculated (isolated molecules, 298.15 K, ±1.9 kJ/mol)

bond: radicals formed | enthalpy of homolysis (kJ/mol)
C-S: O=C1C[CH]CN1O + [SH] | 303.1
N-O: O=C1CC(S)C[N]1 + [OH] | 291.3
C-H: O=C1[CH]C(S)CN1O + [H] | 392.3
C-H: O=C1C[C](S)CN1O + [H] | 389.9
S-H: O=C1CC([S])CN1O + [H] | 367.0
C-H: O=C1CC(S)[CH]N1O + [H] | 385.2
O-H: [O]N1CC(S)CC1=O + [H] | 335.9